Reaction enthalpies from bond strengths (calculated, isolated molecules, 298.15 K, bond dissociation enthalpies in kJ/mol, ±3 kJ/mol):

COc1cc(S(C)(=O)=O)n[nH]1 + CCl (chloromethane) → CS(C)(=O)=O (dimethyl sulfone) + COc1cc(Cl)n[nH]1
Broken: S-C in COc1cc(S(C)(=O)=O)n[nH]1 354.6, C-Cl in CCl (chloromethane) 349.7
Formed: S-C in CS(C)(=O)=O (dimethyl sulfone) 302.3, C-Cl in COc1cc(Cl)n[nH]1 415.9
ΔH = 704.3 - 718.2 = -13.9 kJ/mol

CS(=O)(=O)c1cc(-c2ccccc2)[nH]n1 + ClCl (chlorine) → CS(=O)(=O)c1cc(-c2ccc(Cl)cc2)[nH]n1 + Cl (hydrogen chloride)
Broken: C-H in CS(=O)(=O)c1cc(-c2ccccc2)[nH]n1 474.0, Cl-Cl in ClCl (chlorine) 242.0
Formed: C-Cl in CS(=O)(=O)c1cc(-c2ccc(Cl)cc2)[nH]n1 405.2, H-Cl in Cl (hydrogen chloride) 431.1
ΔH = 716.0 - 836.3 = -120.3 kJ/mol